**Calculated bond strengths (gas phase, 298.15 K, some bonds left out, from a machine-learned potential, ±2 kJ/mol)**

C=CC=CCc1ccc(OC)cc1

bond  radicals formed                bond dissociation enthalpy (kJ/mol)
C-C   [CH]=C + [CH]=CCc1ccc(OC)cc1   487
C-C   [CH]=CC=C + [CH2]c1ccc(OC)cc1  374
C-C   [CH2]C=CC=C + COc1cc[c]cc1     351
C-O   C=CC=CCc1cc[c]cc1 + C[O]       425
C-O   C=CC=CCc1ccc([O])cc1 + [CH3]   267
C-H   [CH]=CC=CCc1ccc(OC)cc1 + [H]   468
C-H   C=[C]C=CCc1ccc(OC)cc1 + [H]    424
C-H   C=C[C]=CCc1ccc(OC)cc1 + [H]    429
C-H   C=CC=[C]Cc1ccc(OC)cc1 + [H]    455
C-H   C=CC=C[CH]c1ccc(OC)cc1 + [H]   323
C-H   C=CC=CCc1[c]cc(OC)cc1 + [H]    471
C-H   C=CC=CCc1c[c]c(OC)cc1 + [H]    470
C-H   [CH2]Oc1ccc(CC=CC=C)cc1 + [H]  408

C=Cc1c[nH]c2cc(Cl)ccc12

bond  radicals formed                   bond dissociation enthalpy (kJ/mol)
C-C   [CH]=C + Clc1ccc2[c]c[nH]c2c1     517
C-Cl  C=Cc1c[nH]c2c[c]ccc12 + [Cl]      407
C-H   [CH]=Cc1c[nH]c2cc(Cl)ccc12 + [H]  462
C-H   C=[C]c1c[nH]c2cc(Cl)ccc12 + [H]   432
C-H   C=Cc1[c][nH]c2cc(Cl)ccc12 + [H]   500
N-H   C=CC1=C[N]c2cc(Cl)ccc21 + [H]     360
C-H   C=Cc1c[nH]c2[c]c(Cl)ccc12 + [H]   482
C-H   C=Cc1c[nH]c2cc(Cl)[c]cc12 + [H]   480
C-H   C=Cc1c[nH]c2cc(Cl)c[c]c12 + [H]   468

COC(=O)CC(=O)CC(O)c1ccncc1

bond  radicals formed                       bond dissociation enthalpy (kJ/mol)
C-O   [CH3] + [O]C(=O)CC(=O)CC(O)c1ccncc1   376
C-O   C[O] + O=[C]CC(=O)CC(O)c1ccncc1       422
C-C   CO[C]=O + [CH2]C(=O)CC(O)c1ccncc1     362
C-C   [CH2]C(=O)OC + O=[C]CC(O)c1ccncc1     336
C-C   COC(=O)C[C]=O + [CH2]C(O)c1ccncc1     371
C-C   [CH2]C(=O)CC(=O)OC + O[CH]c1ccncc1    300
C-O   COC(=O)CC(=O)C[CH]c1ccncc1 + [OH]     360
C-C   COC(=O)CC(=O)C[CH]O + [c]1ccncc1      417
C-H   [CH2]OC(=O)CC(=O)CC(O)c1ccncc1 + [H]  422
C-H   COC(=O)[CH]C(=O)CC(O)c1ccncc1 + [H]   395
C-H   COC(=O)CC(=O)[CH]C(O)c1ccncc1 + [H]   400
C-H   COC(=O)CC(=O)C[C](O)c1ccncc1 + [H]    348
O-H   COC(=O)CC(=O)CC([O])c1ccncc1 + [H]    458
C-H   COC(=O)CC(=O)CC(O)c1[c]cncc1 + [H]    473
C-H   COC(=O)CC(=O)CC(O)c1c[c]ncc1 + [H]    449

Cc1cc(COC2(N)CCCN2)ccn1

bond  radicals formed                    bond dissociation enthalpy (kJ/mol)
C-C   [CH3] + NC1(OCc2c[c]ncc2)CCCN1     418
C-O   [CH2]c1ccnc(C)c1 + NC1([O])CCCN1   299
C-O   Cc1cc(C[O])ccn1 + N[C]1CCCN1       371
C-N   Cc1cc(CO[C]2CCCN2)ccn1 + [NH2]     375
C-H   [CH2]c1cc(COC2(N)CCCN2)ccn1 + [H]  381
C-H   Cc1[c]c(COC2(N)CCCN2)ccn1 + [H]    471
C-H   Cc1cc([CH]OC2(N)CCCN2)ccn1 + [H]   345
C-H   Cc1cc(COC2(N)C[CH]CN2)ccn1 + [H]   409
C-H   Cc1cc(COC2(N)CC[CH]N2)ccn1 + [H]   385
N-H   Cc1cc(COC2(N)CCC[N]2)ccn1 + [H]    406
C-H   Cc1cc(COC2(N)CCCN2)[c]cn1 + [H]    479
C-H   Cc1cc(COC2(N)CCCN2)c[c]n1 + [H]    447

C#CC1NC1c1ccc(F)cc1

bond  radicals formed              bond dissociation enthalpy (kJ/mol)
C-C   [C]#C + Fc1ccc(C2[CH]N2)cc1  549
C-C   C#CC1[CH]N1 + Fc1cc[c]cc1    465
C-F   C#CC1NC1c1cc[c]cc1 + [F]     530
C-H   [C]#CC1NC1c1ccc(F)cc1 + [H]  550
C-H   C#C[C]1NC1c1ccc(F)cc1 + [H]  412
N-H   C#CC1[N]C1c1ccc(F)cc1 + [H]  407
C-H   C#CC1N[C]1c1ccc(F)cc1 + [H]  409
C-H   C#CC1NC1c1[c]cc(F)cc1 + [H]  473
C-H   C#CC1NC1c1c[c]c(F)cc1 + [H]  482